**Computed vibrations (isolated molecules, harmonic)**

COC[P@H]F, C2H6FOP

Harmonic vibrations (cm^-1): 80, 110, 221, 237, 295, 400, 709, 800, 850, 905, 977, 1013, 1167, 1184, 1225, 1243, 1336, 1464, 1487, 1500, 1515, 2368, 2961, 3000, 3019, 3060, 3146
Zero-point energy: 51.9 kcal/mol
Entropy at 298.15 K (vibrations below 60 cm^-1 counted as 60): 338.0 J/(mol K)
Rotational constants (GHz): 10.572, 1.937, 1.788

C#CCC(O)(O)CC(F)(F)F, C6H7F3O2

Harmonic vibrations (cm^-1): 48, 64, 101, 130, 189, 255, 304, 315, 329, 379, 382, 408, 430, 449, 533, 544, 580, 645, 647, 674, 734, 846, 849, 919, 926, 968, 1038, 1071, 1148, 1168, 1193, 1280, 1295, 1314, 1347, 1377, 1396, 1464, 1467, 1478, 2179, 3066, 3089, 3118, 3149, 3461, 3766, 3828
Zero-point energy: 80.5 kcal/mol
Entropy at 298.15 K (vibrations below 60 cm^-1 counted as 60): 433.0 J/(mol K)
Rotational constants (GHz): 2.743, 0.577, 0.573

COC(=O)CC(=O)c1cccc(O)c1, C10H10O4

Harmonic vibrations (cm^-1): 25, 36, 61, 99, 141, 154, 167, 200, 238, 287, 344, 367, 392, 415, 434, 496, 521, 539, 555, 643, 661, 696, 725, 790, 815, 867, 901, 913, 923, 968, 996, 1014, 1060, 1080, 1108, 1171, 1183, 1186, 1202, 1219, 1247, 1296, 1307, 1338, 1357, 1359, 1463, 1479, 1490, 1497, 1507, 1540, 1648, 1653, 1744, 1797, 3068, 3083, 3144, 3151, 3183, 3185, 3194, 3207, 3215, 3839
Zero-point energy: 116.6 kcal/mol
Entropy at 298.15 K (vibrations below 60 cm^-1 counted as 60): 478.4 J/(mol K)
Rotational constants (GHz): 1.189, 0.418, 0.379

OCC(=S)CC1CCC1, C7H12OS

Harmonic vibrations (cm^-1): 39, 71, 86, 141, 175, 255, 285, 349, 367, 401, 479, 594, 631, 727, 767, 791, 878, 912, 939, 952, 972, 984, 1028, 1071, 1119, 1144, 1189, 1199, 1209, 1253, 1259, 1263, 1267, 1276, 1286, 1306, 1322, 1351, 1382, 1451, 1482, 1485, 1489, 1492, 1518, 2981, 3024, 3028, 3049, 3057, 3065, 3072, 3102, 3118, 3124, 3138, 3655
Zero-point energy: 113.0 kcal/mol
Entropy at 298.15 K (vibrations below 60 cm^-1 counted as 60): 412.0 J/(mol K)
Rotational constants (GHz): 2.592, 0.732, 0.656

COC(=O)[C@H]1C[C@H](C(C)=O)O[C@](COc2cncnc2)(C(C)=O)C1, C16H20N2O6

Harmonic vibrations (cm^-1): 23, 31, 35, 41, 58, 65, 74, 81, 110, 128, 140, 155, 161, 168, 184, 188, 216, 229, 235, 251, 277, 306, 340, 348, 355, 386, 424, 429, 431, 470, 500, 508, 530, 548, 571, 590, 593, 610, 623, 626, 631, 734, 759, 807, 820, 838, 870, 896, 900, 902, 922, 950, 958, 975, 986, 988, 1020, 1040, 1044, 1050, 1062, 1074, 1088, 1100, 1143, 1155, 1160, 1182, 1184, 1204, 1213, 1220, 1224, 1246, 1254, 1262, 1282, 1294, 1317, 1338, 1344, 1365, 1373, 1376, 1392, 1395, 1404, 1410, 1428, 1458, 1465, 1470, 1471, 1472, 1474, 1477, 1482, 1488, 1496, 1508, 1509, 1606, 1623, 1767, 1776, 1791, 3032, 3036, 3042, 3049, 3053, 3062, 3066, 3076, 3124, 3124, 3126, 3143, 3145, 3151, 3167, 3169, 3180, 3188, 3200, 3203
Zero-point energy: 222.0 kcal/mol
Entropy at 298.15 K (vibrations below 60 cm^-1 counted as 60): 674.2 J/(mol K)
Rotational constants (GHz): 0.272, 0.242, 0.200

COC(=O)[C@H]1C[C@@H](C(C)=O)O[C@@](COc2cncnc2)(C(C)=O)C1, C16H20N2O6

Harmonic vibrations (cm^-1): 17, 21, 26, 32, 44, 46, 72, 78, 85, 112, 126, 143, 153, 172, 173, 181, 191, 201, 220, 230, 275, 281, 307, 315, 353, 370, 399, 421, 430, 452, 491, 506, 511, 535, 575, 588, 609, 619, 625, 642, 722, 737, 775, 823, 834, 848, 871, 902, 904, 923, 938, 961, 967, 989, 992, 1002, 1020, 1032, 1040, 1049, 1061, 1080, 1096, 1129, 1141, 1152, 1163, 1179, 1185, 1202, 1211, 1222, 1228, 1238, 1262, 1276, 1284, 1304, 1309, 1323, 1331, 1364, 1372, 1375, 1388, 1394, 1399, 1415, 1430, 1455, 1460, 1472, 1474, 1475, 1477, 1480, 1481, 1494, 1497, 1508, 1510, 1607, 1627, 1771, 1776, 1791, 3026, 3028, 3049, 3050, 3055, 3064, 3068, 3099, 3103, 3112, 3121, 3122, 3128, 3152, 3170, 3170, 3172, 3185, 3197, 3204
Zero-point energy: 221.7 kcal/mol
Entropy at 298.15 K (vibrations below 60 cm^-1 counted as 60): 689.8 J/(mol K)
Rotational constants (GHz): 0.246, 0.165, 0.143